## Tautomers, calculated (gas phase, 298.15 K, machine-learned potential, ±3 kJ/mol)

tautomer A: tautomer B, ΔH (A to B) (kJ/mol), ΔG (A to B) (kJ/mol), B at equilibrium (%)
COC(=O)C1CCC(=O)C(C2CC2)C1: COC(=O)C1CCC(O)=C(C2CC2)C1, 28.4, 29.4, <1
COC(=O)C1CCC(=O)C(C2CC2)C1: COC(O)=C1CC=C(O)C(C2CC2)C1, 152.4, 152.1, <1
COC(=O)C1CCC(=O)C(C2CC2)C1: COC(O)=C1CCC(O)=C(C2CC2)C1, 145.0, 144.1, <1
COC(=O)C1CCC(=O)C(C2CC2)C1: COC(O)=C1CCC(=O)C(C2CC2)C1, 113.2, 111.1, <1
CC(=O)OC#[N+][O-]: C=C(O)OC#[N+][O-], 108.6, 108.0, <1